Conformers (calculated, isolated molecules, atoms numbered as in the SMILES, hydrogens last, machine-learned potential, ±0.4 kJ/mol)

C#C/C=C/C=N/CC#N:

| conformer | shape | energy above the lowest (kJ/mol) |
| --- | --- | --- |
| 1 | C3-C4-C5-N6 180°; C5-N6-C7-C8 -121° | 0.0 |
| 2 | C3-C4-C5-N6 -180°; C5-N6-C7-C8 180° | 6.7 |
| 3 | C3-C4-C5-N6 -2°; C5-N6-C7-C8 -121° | 9.0 |
| 4 | C3-C4-C5-N6 0°; C5-N6-C7-C8 -180° | 16.0 |

C#C/C=C/C=N/CCl:

| conformer | shape | energy above the lowest (kJ/mol) |
| --- | --- | --- |
| 1 | C3-C4-C5-N6 180°; C5-N6-C7-Cl8 -114° | 0.0 |
| 2 | C3-C4-C5-N6 -2°; C5-N6-C7-Cl8 -115° | 8.7 |
| 3 | C3-C4-C5-N6 -180°; C5-N6-C7-Cl8 180° | 9.0 |
| 4 | C3-C4-C5-N6 2°; C5-N6-C7-Cl8 178° | 18.2 |

C#C/C=C/C=N\CCl:

| conformer | shape | energy above the lowest (kJ/mol) |
| --- | --- | --- |
| 1 | C3-C4-C5-N6 -178°; C5-N6-C7-Cl8 -74° | 0.0 |
| 2 | C3-C4-C5-N6 -180°; C5-N6-C7-Cl8 180° | 5.0 |
| 3 | C3-C4-C5-N6 42°; C5-N6-C7-Cl8 -98° | 13.5 |
| 4 | C3-C4-C5-N6 -37°; C5-N6-C7-Cl8 -147° | 17.7 |
| 5 | C3-C4-C5-N6 71°; C5-N6-C7-Cl8 79° | 24.7 |